Computed bond strengths (isolated molecules, 298.15 K, from a machine-learned potential, ±0.5 kcal/mol):

**CC(C)(C)COCC#N**

{"bond": "C-C", "radicals_formed": "[CH2]OCC(C)(C)C + [C]#N", "bond_dissociation_enthalpy_kcal_per_mol": 113.9}
{"bond": "C-H", "radicals_formed": "[CH2]C(C)(C)COCC#N + [H]", "bond_dissociation_enthalpy_kcal_per_mol": 102.6}
{"bond": "C-H", "radicals_formed": "CC(C)(C)[CH]OCC#N + [H]", "bond_dissociation_enthalpy_kcal_per_mol": 97.7}
{"bond": "C-O", "radicals_formed": "[CH2]C(C)(C)C + N#CC[O]", "bond_dissociation_enthalpy_kcal_per_mol": 89.9}
{"bond": "C-C", "radicals_formed": "[CH3] + C[C](C)COCC#N", "bond_dissociation_enthalpy_kcal_per_mol": 88.3}
{"bond": "C-C", "radicals_formed": "C[C](C)C + [CH2]OCC#N", "bond_dissociation_enthalpy_kcal_per_mol": 86.7}
{"bond": "C-H", "radicals_formed": "CC(C)(C)CO[CH]C#N + [H]", "bond_dissociation_enthalpy_kcal_per_mol": 86.5}
{"bond": "C-O", "radicals_formed": "CC(C)(C)C[O] + [CH2]C#N", "bond_dissociation_enthalpy_kcal_per_mol": 74.9}

**CC(C)(C)COCCO**

{"bond": "O-H", "radicals_formed": "CC(C)(C)COCC[O] + [H]", "bond_dissociation_enthalpy_kcal_per_mol": 106.7}
{"bond": "C-H", "radicals_formed": "[CH2]C(C)(C)COCCO + [H]", "bond_dissociation_enthalpy_kcal_per_mol": 102.5}
{"bond": "C-H", "radicals_formed": "CC(C)(C)[CH]OCCO + [H]", "bond_dissociation_enthalpy_kcal_per_mol": 96.3}
{"bond": "C-O", "radicals_formed": "[CH2]COCC(C)(C)C + [OH]", "bond_dissociation_enthalpy_kcal_per_mol": 96.2}
{"bond": "C-H", "radicals_formed": "CC(C)(C)CO[CH]CO + [H]", "bond_dissociation_enthalpy_kcal_per_mol": 95.9}
{"bond": "C-H", "radicals_formed": "CC(C)(C)COC[CH]O + [H]", "bond_dissociation_enthalpy_kcal_per_mol": 94.9}
{"bond": "C-C", "radicals_formed": "[CH3] + C[C](C)COCCO", "bond_dissociation_enthalpy_kcal_per_mol": 88.5}
{"bond": "C-O", "radicals_formed": "[CH2]C(C)(C)C + [O]CCO", "bond_dissociation_enthalpy_kcal_per_mol": 87.7}
{"bond": "C-O", "radicals_formed": "CC(C)(C)C[O] + [CH2]CO", "bond_dissociation_enthalpy_kcal_per_mol": 86.9}
{"bond": "C-C", "radicals_formed": "[CH2]OCC(C)(C)C + [CH2]O", "bond_dissociation_enthalpy_kcal_per_mol": 85.1}
{"bond": "C-C", "radicals_formed": "C[C](C)C + [CH2]OCCO", "bond_dissociation_enthalpy_kcal_per_mol": 85.1}

**CC(C)(C)COCCl**

{"bond": "C-H", "radicals_formed": "[CH2]C(C)(C)COCCl + [H]", "bond_dissociation_enthalpy_kcal_per_mol": 102.6}
{"bond": "C-H", "radicals_formed": "CC(C)(C)[CH]OCCl + [H]", "bond_dissociation_enthalpy_kcal_per_mol": 98.0}
{"bond": "C-H", "radicals_formed": "CC(C)(C)CO[CH]Cl + [H]", "bond_dissociation_enthalpy_kcal_per_mol": 96.4}
{"bond": "C-C", "radicals_formed": "[CH3] + C[C](C)COCCl", "bond_dissociation_enthalpy_kcal_per_mol": 88.4}
{"bond": "C-O", "radicals_formed": "[CH2]C(C)(C)C + [O]CCl", "bond_dissociation_enthalpy_kcal_per_mol": 87.6}
{"bond": "C-C", "radicals_formed": "C[C](C)C + [CH2]OCCl", "bond_dissociation_enthalpy_kcal_per_mol": 86.8}
{"bond": "C-O", "radicals_formed": "CC(C)(C)C[O] + [CH2]Cl", "bond_dissociation_enthalpy_kcal_per_mol": 86.0}
{"bond": "C-Cl", "radicals_formed": "[CH2]OCC(C)(C)C + [Cl]", "bond_dissociation_enthalpy_kcal_per_mol": 83.5}